# Conformers of CO[C@H]1C[C@@H](C)C[C@H](OCO)[C@H]1OC(F)(F)F, calculated (gas phase, atoms numbered as in the SMILES, hydrogens last, machine-learned potential, ±0.004 eV)

| conformer | shape | relative energy (eV) |
| --- | --- | --- |
| 1 | C1-O2-C3-C4 156°; C7-C8-O9-C10 147°; C8-O9-C10-O11 -70°; O9-C10-O11-H33 -64°; C8-C12-O13-C14 -158°; O2 on C3 equatorial; C6 on C5 equatorial; O9 on C8 axial; O13 on C12 axial | 0.000 |
| 2 | C1-O2-C3-C4 -38°; C7-C8-O9-C10 147°; C8-O9-C10-O11 -71°; O9-C10-O11-H33 -64°; C8-C12-O13-C14 -106°; O2 on C3 equatorial; C6 on C5 equatorial; O9 on C8 axial; O13 on C12 axial | 0.000 |
| 3 | C1-O2-C3-C4 74°; C7-C8-O9-C10 152°; C8-O9-C10-O11 -179°; O9-C10-O11-H33 60°; C8-C12-O13-C14 -108°; O2 on C3 equatorial; C6 on C5 equatorial; O9 on C8 axial; O13 on C12 axial | 0.039 |